**Bonds broken and formed, calculated (isolated molecules, 298.15 K, bond dissociation enthalpies in kJ/mol, machine-learned potential, ±2 kJ/mol)**

CCCC(C)(C)Cc1ccccc1 + Cl (hydrogen chloride) -> CCl (chloromethane) + CCCC(C)Cc1ccccc1
Broken: C-C in CCCC(C)(C)Cc1ccccc1 361.8, Cl-H in Cl (hydrogen chloride) 431.1
Formed: C-Cl in CCl (chloromethane) 349.7, C-H in CCCC(C)Cc1ccccc1 404.4
ΔH = 792.9 - 754.1 = 38.8 kJ/mol